Conformers (computed, gas phase, atoms numbered as in the SMILES, hydrogens last, ±0.4 kJ/mol):

CSCC(=O)/C=C\c1ccc(F)cc1

conformer	shape	energy above the lowest (kJ/mol)
1	C1-S2-C3-C4 -70°; S2-C3-C4-O5 92°; C3-C4-C6-C7 -55°; C6-C7-C8-C9 -37°	0.0
2	C1-S2-C3-C4 -64°; S2-C3-C4-O5 105°; C3-C4-C6-C7 174°; C6-C7-C8-C9 6°	0.1
3	C1-S2-C3-C4 71°; S2-C3-C4-O5 -98°; C3-C4-C6-C7 -161°; C6-C7-C8-C9 -149°	3.9
4	C1-S2-C3-C4 65°; S2-C3-C4-O5 -105°; C3-C4-C6-C7 28°; C6-C7-C8-C9 -114°	4.7

CSCC(=O)/C=C/c1ccccc1

conformer	shape	energy above the lowest (kJ/mol)
1	C1-S2-C3-C4 -62°; S2-C3-C4-O5 108°; C3-C4-C6-C7 -180°; C6-C7-C8-C9 -178°	0.0
2	C1-S2-C3-C4 64°; S2-C3-C4-O5 -107°; C3-C4-C6-C7 177°; C6-C7-C8-C9 -11°	0.1
3	C1-S2-C3-C4 64°; S2-C3-C4-O5 -99°; C3-C4-C6-C7 -3°; C6-C7-C8-C9 -12°	3.1
4	C1-S2-C3-C4 -68°; S2-C3-C4-O5 7°; C3-C4-C6-C7 1°; C6-C7-C8-C9 -173°	11.1

CSCC(=O)/C=C/c1ccncc1

conformer	shape	energy above the lowest (kJ/mol)
1	C1-S2-C3-C4 63°; S2-C3-C4-O5 -108°; C3-C4-C6-C7 180°; C6-C7-C8-C9 -5°	0.0
2	C1-S2-C3-C4 65°; S2-C3-C4-O5 -107°; C3-C4-C6-C7 177°; C6-C7-C8-C9 170°	0.0
3	C1-S2-C3-C4 -67°; S2-C3-C4-O5 97°; C3-C4-C6-C7 1°; C6-C7-C8-C9 -2°	3.5

CSCC(=O)/C=C\c1ccncc1

conformer	shape	energy above the lowest (kJ/mol)
1	C1-S2-C3-C4 71°; S2-C3-C4-O5 -93°; C3-C4-C6-C7 58°; C6-C7-C8-C9 -145°	0.0
2	C1-S2-C3-C4 66°; S2-C3-C4-O5 -101°; C3-C4-C6-C7 157°; C6-C7-C8-C9 -158°	1.8
3	C1-S2-C3-C4 65°; S2-C3-C4-O5 -102°; C3-C4-C6-C7 177°; C6-C7-C8-C9 -35°	2.9
4	C1-S2-C3-C4 68°; S2-C3-C4-O5 -97°; C3-C4-C6-C7 15°; C6-C7-C8-C9 -95°	3.6
5	C1-S2-C3-C4 66°; S2-C3-C4-O5 -101°; C3-C4-C6-C7 -123°; C6-C7-C8-C9 -42°	3.7

C[Si](C)(C)/C=C/C(=O)CCCO

conformer	shape	energy above the lowest (kJ/mol)
1	C1-Si2-C5-C6 2°; C5-C6-C7-O8 -177°; C6-C7-C9-C10 -86°; C7-C9-C10-C11 -70°; C9-C10-C11-O12 71°; hydrogen bond O12-H···O8 2.07 Å	0.0
2	C1-Si2-C5-C6 175°; C5-C6-C7-O8 -177°; C6-C7-C9-C10 180°; C7-C9-C10-C11 84°; C9-C10-C11-O12 -51°; hydrogen bond O12-H···O8 2.08 Å	0.7
3	C1-Si2-C5-C6 -121°; C5-C6-C7-O8 180°; C6-C7-C9-C10 -179°; C7-C9-C10-C11 -179°; C9-C10-C11-O12 -61°	1.0
4	C1-Si2-C5-C6 -61°; C5-C6-C7-O8 178°; C6-C7-C9-C10 -175°; C7-C9-C10-C11 -68°; C9-C10-C11-O12 90°; hydrogen bond O12-H···O8 1.88 Å	2.9
5	C1-Si2-C5-C6 -62°; C5-C6-C7-O8 1°; C6-C7-C9-C10 -171°; C7-C9-C10-C11 -68°; C9-C10-C11-O12 88°; hydrogen bond O12-H···O8 1.87 Å	3.4

C[Si](C)(C)/C=C\C(=O)CCCO

conformer	shape	energy above the lowest (kJ/mol)
1	C1-Si2-C5-C6 -57°; C5-C6-C7-O8 -10°; C6-C7-C9-C10 -86°; C7-C9-C10-C11 -50°; C9-C10-C11-O12 -50°; hydrogen bond O12-H···O8 2.14 Å	0.0
2	C1-Si2-C5-C6 -63°; C5-C6-C7-O8 -2°; C6-C7-C9-C10 175°; C7-C9-C10-C11 67°; C9-C10-C11-O12 -88°; hydrogen bond O12-H···O8 1.87 Å	1.6
3	C1-Si2-C5-C6 176°; C5-C6-C7-O8 6°; C6-C7-C9-C10 173°; C7-C9-C10-C11 -71°; C9-C10-C11-O12 -60°	2.5
4	C1-Si2-C5-C6 -61°; C5-C6-C7-O8 -3°; C6-C7-C9-C10 -180°; C7-C9-C10-C11 -179°; C9-C10-C11-O12 -60°	4.4
5	C1-Si2-C5-C6 -70°; C5-C6-C7-O8 9°; C6-C7-C9-C10 174°; C7-C9-C10-C11 -71°; C9-C10-C11-O12 -176°	7.8